Enthalpies of isomers (calculated, isolated molecules, 298.15 K):

C8H12F3NO4 (±0.7 kcal/mol)

| isomer | enthalpy above the lowest of these (kcal/mol) |
| --- | --- |
| CCO[C@@]1([N+](=O)[O-])CC[C@@H](OC(F)(F)F)C1 | 0.0 |
| CCO[C@]1(COC(F)(F)F)C[C@H]([N+](=O)[O-])C1 | 20.8 |

C13H17NO (±0.2 kcal/mol)

| isomer | enthalpy above the lowest of these (kcal/mol) |
| --- | --- |
| C=C[C@@H](N/C=C/CO)c1ccc(C)cc1 | 0.0 |
| C=C[C@@H](N/C=C\CO)c1ccc(C)cc1 | 0.8 |

C13H18FN3O4 (±0.3 kcal/mol)

| isomer | enthalpy above the lowest of these (kcal/mol) |
| --- | --- |
| C[C@@](CF)(CC(=O)Oc1n[nH]cc1C=O)[C@H]1CCNCO1 | 0.0 |
| C[C@@](CF)(CC(=O)Oc1n[nH]cc1C=O)[C@@H]1CCNCO1 | 4.8 |

C14H16O (±0.2 kcal/mol)

| isomer | enthalpy above the lowest of these (kcal/mol) |
| --- | --- |
| CC(=O)/C(=C/c1ccc(C)cc1)C1CC1 | 0.0 |
| CC(=O)/C(=C\c1ccc(C)cc1)C1CC1 | 1.1 |

C11H15N (±0.2 kcal/mol)

| isomer | enthalpy above the lowest of these (kcal/mol) |
| --- | --- |
| CC(C)[C@@H]1N[C@@H]1c1ccccc1 | 0.0 |
| CC(C)[C@@H]1N[C@H]1c1ccccc1 | 1.6 |

C8H14OS (±0.2 kcal/mol)

| isomer | enthalpy above the lowest of these (kcal/mol) |
| --- | --- |
| C=C[C@@H]1CC[C@@H](S)[C@H](O)C1 | 0.0 |
| C=C[C@@H]1CC[C@@H](S)[C@@H](O)C1 | 0.7 |
| C=C[C@@H]1CC[C@H](S)[C@H](O)C1 | 1.6 |
| C=C[C@@H]1CC[C@H](S)[C@@H](O)C1 | 3.5 |

C13H18 (±0.2 kcal/mol)

| isomer | enthalpy above the lowest of these (kcal/mol) |
| --- | --- |
| Cc1ccc([C@@H]2C[C@H]2C(C)C)cc1 | 0.0 |
| Cc1ccc([C@@H]2C[C@@H]2C(C)C)cc1 | 1.1 |

C7H12F2S (±0.2 kcal/mol)

| isomer | enthalpy above the lowest of these (kcal/mol) |
| --- | --- |
| CC[C@@H]1CSC[C@H]1C(F)F | 0.0 |
| CC[C@@H]1CSC[C@@H]1C(F)F | 1.3 |